## Vibrations (calculated, gas phase, harmonic)

### O=C(O)[C@@H]1C(=O)NC(=O)[C@H]1Br, C5H4BrNO4

Vibrational wavenumbers, cm⁻¹: 28, 81, 133, 147, 151, 209, 285, 411, 416, 466, 583, 602, 636, 643, 668, 687, 740, 761, 819, 898, 938, 987, 1115, 1189, 1199, 1216, 1235, 1272, 1319, 1362, 1387, 1426, 1790, 1849, 1858, 3071, 3134, 3587, 3614
Zero-point energy: 61.3 kcal/mol
Entropy at 298.15 K (vibrations below 60 cm^-1 counted as 60): 417.9 J/(mol K)
Rotational constants (GHz): 1.130, 0.614, 0.465

### OCCN1[C@@H](CSc2ncns2)CCC[C@H]2[C@H]1CNCN2C(F)F, C14H23F2N5OS2

Vibrational wavenumbers, cm⁻¹: 21, 29, 34, 41, 53, 68, 79, 99, 109, 126, 143, 159, 174, 202, 219, 226, 235, 248, 293, 297, 326, 338, 346, 376, 403, 413, 440, 448, 465, 496, 501, 515, 527, 532, 542, 562, 613, 633, 661, 681, 705, 760, 762, 775, 786, 798, 844, 876, 892, 898, 907, 930, 931, 947, 956, 971, 975, 995, 1019, 1035, 1062, 1072, 1084, 1105, 1108, 1114, 1130, 1141, 1151, 1164, 1166, 1185, 1194, 1201, 1221, 1234, 1240, 1244, 1251, 1271, 1283, 1284, 1301, 1329, 1335, 1347, 1352, 1360, 1367, 1371, 1375, 1378, 1385, 1385, 1389, 1400, 1404, 1424, 1434, 1441, 1453, 1456, 1463, 1491, 1496, 1498, 1500, 1508, 1512, 1514, 1517, 1530, 2960, 2994, 2997, 3013, 3020, 3037, 3046, 3055, 3062, 3067, 3078, 3079, 3086, 3088, 3094, 3096, 3104, 3111, 3115, 3127, 3232, 3551, 3729
Zero-point energy: 244.2 kcal/mol
Entropy at 298.15 K (vibrations below 60 cm^-1 counted as 60): 664.2 J/(mol K)
Rotational constants (GHz): 0.358, 0.128, 0.122